Computed conformers (isolated molecules, atoms numbered as in the SMILES, hydrogens last, machine-learned potential, ±0.4 kJ/mol)

**N[C@@H]1CCC[C@@H]1Br**

conformer	shape	ΔE (kJ/mol)
1	H8-N1-C2-C3 -177°	0.00
2	H8-N1-C2-C3 169°	5.54
3	H8-N1-C2-C3 -56°	11.84
4	H8-N1-C2-C3 60°	17.95

**N[C@@H]1CCC[C@@H]1C1CC1**

conformer	shape	ΔE (kJ/mol)
1	H10-N1-C2-C3 -62°; C5-C6-C7-C8 161°	0.00
2	H10-N1-C2-C3 58°; C5-C6-C7-C8 90°	4.49
3	H10-N1-C2-C3 -59°; C5-C6-C7-C8 88°	5.01
4	H10-N1-C2-C3 50°; C5-C6-C7-C8 -37°	9.31
5	H10-N1-C2-C3 -63°; C5-C6-C7-C8 80°	9.50

**N[C@@H]1CCC[C@@H]1C=O**

conformer	shape	ΔE (kJ/mol)
1	H9-N1-C2-C3 -179°; C5-C6-C7-O8 -133°; hydrogen bond N1-H···O8 2.28 Å	0.00
2	H9-N1-C2-C3 -174°; C5-C6-C7-O8 133°	5.03
3	H9-N1-C2-C3 -67°; C5-C6-C7-O8 -111°; hydrogen bond N1-H···O8 2.28 Å	5.32
4	H9-N1-C2-C3 -174°; C5-C6-C7-O8 -104°	6.21
5	H9-N1-C2-C3 -69°; C5-C6-C7-O8 128°	8.86

**N[C@@H]1CCC[C@H]1C=O**

conformer	shape	ΔE (kJ/mol)
1	H9-N1-C2-C3 -60°; C5-C6-C7-O8 129°	0.00
2	H9-N1-C2-C3 61°; C5-C6-C7-O8 -143°	1.54
3	H9-N1-C2-C3 180°; C5-C6-C7-O8 119°	2.59
4	H9-N1-C2-C3 173°; C5-C6-C7-O8 6°	5.18

**N[C@@H]1CCC[C@H]1Cc1ccccc1**

conformer	shape	ΔE (kJ/mol)
1	H14-N1-C2-C3 175°; C5-C6-C7-C8 -179°; C6-C7-C8-C9 74°	0.00
2	H14-N1-C2-C3 51°; C5-C6-C7-C8 -65°; C6-C7-C8-C9 100°	2.19

**N[C@@H]1CCC[C@H]1N**

conformer	shape	ΔE (kJ/mol)
1	H8-N1-C2-C3 -73°; C5-C6-N7-H18 46°	0.00
2	H8-N1-C2-C3 -62°; C5-C6-N7-H18 -62°	1.28
3	H8-N1-C2-C3 -52°; C5-C6-N7-H18 -52°	3.27
4	H8-N1-C2-C3 52°; C5-C6-N7-H18 -64°	5.33
5	H8-N1-C2-C3 52°; C5-C6-N7-H18 169°	9.30